Conformers (calculated, isolated molecules, atoms numbered as in the SMILES, hydrogens last, ±0.004 eV):

**FC(F)[C@H]1O[C@H]1[SiH3]**

| conformer | shape | ΔE (eV) |
| --- | --- | --- |
| 1 | F1-C2-C4-O5 89° | 0.000 |
| 2 | F1-C2-C4-O5 -55° | 0.044 |
| 3 | F1-C2-C4-O5 -40° | 0.080 |

**COC(=O)[C@H]1CCC[C@@H](N)N1**

| conformer | shape | ΔE (eV) |
| --- | --- | --- |
| 1 | C1-O2-C3-O4 0°; O2-C3-C5-C6 35°; C8-C9-N10-H23 68°; C3 on C5 equatorial; N10 on C9 equatorial | 0.000 |
| 2 | C1-O2-C3-O4 -1°; O2-C3-C5-C6 -169°; C8-C9-N10-H23 68°; C3 on C5 equatorial; N10 on C9 equatorial | 0.017 |
| 3 | C1-O2-C3-O4 1°; O2-C3-C5-C6 87°; C8-C9-N10-H23 -176°; C3 on C5 equatorial; N10 on C9 equatorial | 0.027 |
| 4 | C1-O2-C3-O4 1°; O2-C3-C5-C6 -86°; C8-C9-N10-H23 56°; C3 on C5 equatorial; N10 on C9 equatorial | 0.063 |

**CSc1cocc1C(C)C**

| conformer | shape | ΔE (eV) |
| --- | --- | --- |
| 1 | C1-S2-C3-C4 4°; C6-C7-C8-C9 -15° | 0.000 |
| 2 | C1-S2-C3-C4 -110°; C6-C7-C8-C9 -48° | 0.021 |
| 3 | C1-S2-C3-C4 -88°; C6-C7-C8-C9 -113° | 0.023 |
| 4 | C1-S2-C3-C4 -108°; C6-C7-C8-C9 -59° | 0.024 |

**CC(=O)C/N=C/C=C\S(C)(=O)=O**

| conformer | shape | ΔE (eV) |
| --- | --- | --- |
| 1 | C1-C2-C4-N5 157°; C2-C4-N5-C6 71°; N5-C6-C7-C8 165°; C7-C8-S9-C10 -72° | 0.000 |
| 2 | C1-C2-C4-N5 -32°; C2-C4-N5-C6 -127°; N5-C6-C7-C8 -179°; C7-C8-S9-C10 107° | 0.037 |
| 3 | C1-C2-C4-N5 -27°; C2-C4-N5-C6 -129°; N5-C6-C7-C8 179°; C7-C8-S9-C10 -115° | 0.041 |
| 4 | C1-C2-C4-N5 -30°; C2-C4-N5-C6 -130°; N5-C6-C7-C8 178°; C7-C8-S9-C10 -113° | 0.041 |